Acidities (computed, gas phase, 298.15 K, from a machine-learned potential, ±1.8 kJ/mol):

**CN(C)N(Oc1ccccc1)C(=O)O**

ion formed	atom	deprotonation enthalpy (kJ/mol)
CN(C)N(Oc1ccccc1)C(=O)[O-]	O	1396

**CN(C)NC(=O)O**

ion formed	atom	deprotonation enthalpy (kJ/mol)
CN(C)NC(=O)[O-]	O	1436
CN(C)[N-]C(=O)O	N	1481

**CNC(=O)O**

ion formed	atom	deprotonation enthalpy (kJ/mol)
CNC(=O)[O-]	O	1458
C[N-]C(=O)O	N	1505